# Conformers, calculated (gas phase, atoms numbered as in the SMILES, hydrogens last, machine-learned potential, ±0.1 kcal/mol)

## C=CC/C=C\c1cccc(O)c1

conformer	shape	relative energy (kcal/mol)
1	C1-C2-C3-C4 9°; C2-C3-C4-C5 -103°; C4-C5-C6-C7 -142°; C9-C10-O11-H23 -179°	0.00
2	C1-C2-C3-C4 9°; C2-C3-C4-C5 -105°; C4-C5-C6-C7 39°; C9-C10-O11-H23 180°	0.38
3	C1-C2-C3-C4 131°; C2-C3-C4-C5 -108°; C4-C5-C6-C7 -139°; C9-C10-O11-H23 -178°	0.79
4	C1-C2-C3-C4 -129°; C2-C3-C4-C5 110°; C4-C5-C6-C7 -43°; C9-C10-O11-H23 179°	1.10
5	C1-C2-C3-C4 128°; C2-C3-C4-C5 -110°; C4-C5-C6-C7 43°; C9-C10-O11-H23 0°	1.14

## C=CC/C=C/c1cccc(S)c1

conformer	shape	relative energy (kcal/mol)
1	C1-C2-C3-C4 117°; C2-C3-C4-C5 118°; C4-C5-C6-C7 -163°; C9-C10-S11-H23 174°	0.00
2	C1-C2-C3-C4 -118°; C2-C3-C4-C5 -119°; C4-C5-C6-C7 165°; C9-C10-S11-H23 6°	0.01
3	C1-C2-C3-C4 -118°; C2-C3-C4-C5 -118°; C4-C5-C6-C7 -15°; C9-C10-S11-H23 3°	0.01
4	C1-C2-C3-C4 -117°; C2-C3-C4-C5 -117°; C4-C5-C6-C7 -165°; C9-C10-S11-H23 0°	0.04
5	C1-C2-C3-C4 -117°; C2-C3-C4-C5 -115°; C4-C5-C6-C7 16°; C9-C10-S11-H23 1°	0.05

## C=CC/C=C\c1cccc(S)c1

conformer	shape	relative energy (kcal/mol)
1	C1-C2-C3-C4 10°; C2-C3-C4-C5 -105°; C4-C5-C6-C7 -141°; C9-C10-S11-H23 -176°	0.00
2	C1-C2-C3-C4 -10°; C2-C3-C4-C5 104°; C4-C5-C6-C7 -38°; C9-C10-S11-H23 2°	0.39
3	C1-C2-C3-C4 130°; C2-C3-C4-C5 -107°; C4-C5-C6-C7 -138°; C9-C10-S11-H23 -173°	0.59
4	C1-C2-C3-C4 128°; C2-C3-C4-C5 -108°; C4-C5-C6-C7 -139°; C9-C10-S11-H23 1°	0.73
5	C1-C2-C3-C4 -119°; C2-C3-C4-C5 -111°; C4-C5-C6-C7 -138°; C9-C10-S11-H23 179°	1.10

## C=CC/C=C/c1cccc(SC)c1

conformer	shape	relative energy (kcal/mol)
1	C1-C2-C3-C4 -117°; C2-C3-C4-C5 -118°; C4-C5-C6-C7 -174°; C9-C10-S11-C12 -179°	0.00
2	C1-C2-C3-C4 117°; C2-C3-C4-C5 118°; C4-C5-C6-C7 -3°; C9-C10-S11-C12 -4°	0.08
3	C1-C2-C3-C4 -117°; C2-C3-C4-C5 -116°; C4-C5-C6-C7 13°; C9-C10-S11-C12 178°	0.20
4	C1-C2-C3-C4 -12°; C2-C3-C4-C5 116°; C4-C5-C6-C7 -7°; C9-C10-S11-C12 179°	0.27
5	C1-C2-C3-C4 -118°; C2-C3-C4-C5 -116°; C4-C5-C6-C7 171°; C9-C10-S11-C12 -63°	1.09